**Conformers (calculated, isolated molecules, atoms numbered as in the SMILES, hydrogens last, from a machine-learned potential, ±0.4 kJ/mol)**

CP(C)c1cccc2c(CCO)cccc12

| conformer | shape | energy above the lowest (kJ/mol) |
| --- | --- | --- |
| 1 | C1-P2-C4-C5 45°; C8-C9-C10-C11 80°; C9-C10-C11-O12 62°; C10-C11-O12-H30 -57° | 0.0 |
| 2 | C1-P2-C4-C5 -103°; C8-C9-C10-C11 -79°; C9-C10-C11-O12 178°; C10-C11-O12-H30 177° | 0.3 |
| 3 | C1-P2-C4-C5 -2°; C8-C9-C10-C11 78°; C9-C10-C11-O12 -178°; C10-C11-O12-H30 -177° | 0.5 |
| 4 | C1-P2-C4-C5 51°; C8-C9-C10-C11 89°; C9-C10-C11-O12 -66°; C10-C11-O12-H30 61° | 2.7 |
| 5 | C1-P2-C4-C5 35°; C8-C9-C10-C11 79°; C9-C10-C11-O12 -177°; C10-C11-O12-H30 -177° | 4.7 |

O=C[C@@H]1CCC(=O)N1

| conformer | shape | energy above the lowest (kJ/mol) |
| --- | --- | --- |
| 1 | O1-C2-C3-C4 -108° | 0.0 |
| 2 | O1-C2-C3-C4 115° | 0.5 |
| 3 | O1-C2-C3-C4 122° | 0.7 |

Cn1ncc(S(=O)(=O)c2ncns2)n1

| conformer | shape | energy above the lowest (kJ/mol) |
| --- | --- | --- |
| 1 | C4-C5-S6-O7 143°; C5-S6-C9-N10 62° | 0.0 |
| 2 | C4-C5-S6-O7 10°; C5-S6-C9-N10 61° | 0.1 |
| 3 | C4-C5-S6-O7 7°; C5-S6-C9-N10 60° | 0.1 |
| 4 | C4-C5-S6-O7 4°; C5-S6-C9-N10 58° | 0.4 |

NS(=O)(=O)c1cc(CCO)cnc1Cl

| conformer | shape | energy above the lowest (kJ/mol) |
| --- | --- | --- |
| 1 | H15-N1-S2-O3 -11°; N1-S2-C5-C6 122°; C6-C7-C8-C9 86°; C7-C8-C9-O10 63°; C8-C9-O10-H22 -73° | 0.0 |
| 2 | H15-N1-S2-O3 -13°; N1-S2-C5-C6 121°; C6-C7-C8-C9 -84°; C7-C8-C9-O10 -63°; C8-C9-O10-H22 70° | 0.3 |
| 3 | H15-N1-S2-O3 -143°; N1-S2-C5-C6 122°; C6-C7-C8-C9 94°; C7-C8-C9-O10 66°; C8-C9-O10-H22 -171° | 0.3 |
| 4 | H15-N1-S2-O3 -12°; N1-S2-C5-C6 122°; C6-C7-C8-C9 85°; C7-C8-C9-O10 -180°; C8-C9-O10-H22 180° | 2.3 |
| 5 | H15-N1-S2-O3 11°; N1-S2-C5-C6 -121°; C6-C7-C8-C9 86°; C7-C8-C9-O10 178°; C8-C9-O10-H22 69° | 3.8 |